## Electron affinities of radicals (calculated, gas phase, 298.15 K, machine-learned potential, ±0.5 kcal/mol)

radical	anion	electron affinity (kcal/mol)
[O]B(O)OCC1CC1	[O-]B(O)OCC1CC1	76.4